Reaction enthalpies from bond strengths, computed (gas phase, 298.15 K, bond dissociation enthalpies in kJ/mol, ±2 kJ/mol):

C[Si](C)(C)CCOO + O (water) → OO (hydrogen peroxide) + C[Si](C)(C)CCO: ΔH 35.5 kJ/mol
  broken: O-O in C[Si](C)(C)CCOO 188.3, O-H in O (water) 496.4
  formed: O-O in OO (hydrogen peroxide) 209.5, O-H in C[Si](C)(C)CCO 439.7

C=CC1=NNCC1 + ClCl (chlorine) → Cl (hydrogen chloride) + C=CC1=NNC(Cl)C1: ΔH -142.3 kJ/mol
  broken: H-C in C=CC1=NNCC1 370.1, Cl-Cl in ClCl (chlorine) 242.0
  formed: H-Cl in Cl (hydrogen chloride) 431.1, C-Cl in C=CC1=NNC(Cl)C1 323.3

NCC(O)C=CC(=O)c1ccc([N+](=O)[O-])cc1 + O (water) → O=C(O)c1ccc([N+](=O)[O-])cc1 + C=CC(O)CN: ΔH -18.6 kJ/mol
  broken: C-C in NCC(O)C=CC(=O)c1ccc([N+](=O)[O-])cc1 413.3, O-H in O (water) 496.4
  formed: C-O in O=C(O)c1ccc([N+](=O)[O-])cc1 461.4, C-H in C=CC(O)CN 466.9